## Geometry, computed (isolated molecules, Å, at the energy minimum)

### C=C[C@H](N/C=C\[N+](=O)[O-])C(N)=O, C6H9N3O3

Rotational constants (GHz): 1.679, 0.496, 0.434

21
C=C[C@H](N/C=C\[N+](=O)[O-])C(N)=O C6H9N3O3
C -1.247 2.360 0.353
H -1.274 3.333 0.805
N -0.159 0.201 0.140
H 1.252 -2.816 0.816
C 0.924 -0.683 0.486
H 2.602 0.005 -2.362
C 0.455 -2.087 0.760
C 2.055 -0.735 -0.556
H 1.405 -0.295 1.388
H -1.629 -1.730 0.875
O -3.124 2.995 -0.738
N 1.889 0.030 -1.656
C -0.286 1.442 0.631
O -2.347 1.003 -1.124
H 0.480 1.743 1.335
O 3.032 -1.427 -0.351
C -0.817 -2.442 0.922
N -2.301 2.108 -0.553
H -1.074 -3.473 1.113
H 1.059 0.572 -1.800
H -0.894 -0.104 -0.484

### CC(=O)O[C@H](C=O)/C=C\[Si](C)(C)C, C9H16O3Si

Rotational constants (GHz): 1.216, 0.363, 0.338

29
CC(=O)O[C@H](C=O)/C=C\[Si](C)(C)C C9H16O3Si
H -3.899 0.715 3.174
H 1.842 -2.415 -1.093
H 1.312 -1.926 -2.702
C -3.866 1.130 2.168
C 0.697 0.253 1.465
O -1.493 -2.041 2.570
C -2.900 0.328 1.355
C -0.769 -1.714 1.668
H 0.163 -1.945 -1.372
O -3.180 -0.411 0.448
O -1.629 0.538 1.770
H -0.570 1.073 -1.745
C 3.384 0.387 -1.897
H 0.445 1.036 -3.183
H 3.684 1.416 -1.692
Si 1.658 0.054 -1.272
H 0.728 2.249 -1.933
C 0.450 1.209 -2.105
C 1.692 0.383 0.578
H 0.839 0.500 2.513
C -0.661 -0.289 1.142
H 2.631 0.748 0.987
H 4.110 -0.274 -1.422
C 1.198 -1.721 -1.636
H -0.096 -2.431 1.166
H -4.849 1.077 1.716
H -3.531 2.162 2.241
H 3.445 0.231 -2.975
H -0.835 -0.322 0.066

### O=[N+]([O-])c1ccc(C(Cl)Cl)cc1, C7H5Cl2NO2

Rotational constants (GHz): 1.767, 0.315, 0.313

17
O=[N+]([O-])c1ccc(C(Cl)Cl)cc1 C7H5Cl2NO2
C -0.134 -0.419 -1.426
H 1.479 2.154 0.099
C 0.636 0.723 -1.242
C -0.681 -1.033 -0.312
N 1.220 1.377 -2.421
H 0.490 1.045 2.103
C -0.456 -0.506 0.959
H -0.289 -0.803 -2.421
Cl -2.817 -1.163 2.104
C 0.318 0.639 1.116
H -0.767 -0.631 3.078
H -1.282 -1.924 -0.425
Cl -0.439 -2.822 2.356
C 0.875 1.266 0.007
O 1.905 2.371 -2.234
O 0.983 0.885 -3.514
C -1.041 -1.160 2.173

### CC(C)[C@H](N)[C@H](N)[C@@](Cl)(c1nc(F)c(CCl)o1)c1nnns1, C11H15Cl2FN6OS

Rotational constants (GHz): 0.269, 0.185, 0.142

37
CC(C)[C@H](N)[C@H](N)[C@@](Cl)(c1nc(F)c(CCl)o1)c1nnns1 C11H15Cl2FN6OS
C 1.426 -1.692 0.381
C 0.024 -1.101 0.607
H 2.511 -0.633 1.957
N -4.741 0.026 1.047
H 1.886 -1.086 -0.410
H 0.860 -3.758 0.658
C -1.063 1.223 0.757
C 2.337 -1.645 1.603
C 1.547 2.332 -3.199
C -0.836 1.647 -0.655
H 1.902 -2.206 2.429
H 0.309 0.988 3.182
H 2.204 1.471 -3.131
H -1.299 -1.883 -0.759
H 0.726 -3.224 -1.020
C 0.332 2.152 -2.399
H -0.523 -1.745 1.299
N -4.017 -0.525 1.946
O 0.429 1.682 -1.109
N 0.117 0.114 2.714
C -0.986 2.374 -2.604
N -2.707 -0.176 1.921
Cl 2.509 3.746 -2.653
N -0.748 -1.045 -0.642
F -1.561 2.827 -3.695
H -0.128 -0.989 -1.441
H 2.309 -3.538 -0.319
C -2.444 0.660 0.946
S -3.848 1.029 0.058
C 0.080 0.291 1.282
N -1.724 2.060 -1.502
H 1.000 0.800 0.989
H 1.276 2.507 -4.235
H -0.781 -0.223 3.040
Cl -0.998 2.766 1.717
C 1.320 -3.133 -0.111
H 3.300 -2.092 1.352

### CC(C)[C@H](N)[C@@H](N)[C@](Cl)(c1nc(F)c(CCl)o1)c1nnns1, C11H15Cl2FN6OS

Rotational constants (GHz): 0.284, 0.190, 0.139

37
CC(C)[C@H](N)[C@@H](N)[C@](Cl)(c1nc(F)c(CCl)o1)c1nnns1 C11H15Cl2FN6OS
N 2.350 0.998 -0.929
N 2.544 -1.924 -4.347
C 2.815 1.820 0.055
H -3.430 0.959 -0.280
N 1.494 -2.623 -4.119
C 2.614 1.287 1.280
C 1.862 -0.006 -0.265
C -0.963 -0.266 0.456
H -0.957 -1.691 -1.178
Cl 1.377 2.159 3.526
H -3.206 -0.455 -1.299
H -4.429 -0.464 -0.021
H -0.152 1.043 -1.813
H -0.367 -0.757 1.228
C -0.457 -0.760 -0.910
N 0.907 -2.411 -2.920
H -2.435 -1.774 0.659
N -0.731 0.221 -1.933
C 1.072 -1.136 -0.843
F 3.386 2.968 -0.239
H 3.348 0.921 3.237
O 2.003 0.078 1.065
C 2.886 1.713 2.656
C -2.824 -0.291 2.142
H -2.867 0.794 2.250
H -2.119 -0.677 2.879
Cl 1.276 -2.581 0.198
C 1.550 -1.508 -2.221
C -2.421 -0.681 0.724
H -0.584 -0.155 -2.858
C -3.424 -0.133 -0.284
H -0.675 1.462 1.523
H -3.812 -0.682 2.380
H -1.372 1.701 0.065
H 3.524 2.591 2.650
S 2.887 -0.903 -3.073
N -0.671 1.164 0.557

### CC(C)[C@H](N)[C@@H](N)[C@@](Cl)(c1nc(F)c(CCl)o1)c1nnns1, C11H15Cl2FN6OS

Rotational constants (GHz): 0.318, 0.159, 0.133

37
CC(C)[C@H](N)[C@@H](N)[C@@](Cl)(c1nc(F)c(CCl)o1)c1nnns1 C11H15Cl2FN6OS
C 3.883 -0.951 -0.213
N 2.339 0.677 -0.079
C -2.298 2.031 -1.860
C 0.320 -0.761 -0.423
O 2.636 -1.513 -0.338
C 3.670 0.376 -0.061
C -2.400 2.730 0.551
C -2.017 0.276 -0.056
N -0.135 0.537 1.561
C 5.073 -1.808 -0.275
H -2.165 -0.408 -0.896
H -1.236 2.267 -1.941
N -2.657 -0.223 1.167
Cl 5.408 -2.367 -1.945
N -0.528 -3.101 -0.370
H -1.345 3.010 0.544
C 1.780 -0.480 -0.252
C -0.052 -2.053 0.249
H -2.853 2.925 -2.145
Cl 0.049 -0.876 -2.191
F 4.571 1.319 0.105
H -2.671 2.442 1.565
H 5.940 -1.249 0.060
H 0.554 1.258 1.713
H -2.519 1.246 -2.583
H 4.950 -2.699 0.333
H -0.966 0.698 2.115
H -3.661 -0.150 1.064
H -2.974 3.617 0.283
H -3.753 1.414 -0.442
C -0.491 0.431 0.158
N -0.780 -4.116 0.501
C -2.675 1.609 -0.445
N -0.489 -3.879 1.722
S 0.097 -2.322 1.925
H -0.147 1.295 -0.411
H -2.456 -1.204 1.311